## Conformers of CC(=O)C[Si](C)(C)[C@@H]1C[C@@](Cl)(C(C)=O)C[C@H]1NC(C)=O, calculated (isolated molecules, atoms numbered as in the SMILES, hydrogens last, from a machine-learned potential, ±0.004 eV)

| conformer | shape | energy above the lowest (eV) |
| --- | --- | --- |
| 1 | C1-C2-C4-Si5 97°; C2-C4-Si5-C6 173°; C4-Si5-C8-C9 -177°; C9-C10-C12-C13 -173°; C15-C16-N17-C18 -76°; hydrogen bond N17-H···O3 1.96 Å | 0.000 |
| 2 | C1-C2-C4-Si5 -98°; C2-C4-Si5-C6 -170°; C4-Si5-C8-C9 -133°; C9-C10-C12-C13 -75°; C15-C16-N17-C18 -148°; hydrogen bond N17-H···O14 2.17 Å | 0.003 |
| 3 | C1-C2-C4-Si5 69°; C2-C4-Si5-C6 174°; C4-Si5-C8-C9 156°; C9-C10-C12-C13 173°; C15-C16-N17-C18 56°; hydrogen bond N17-H···O3 2.11 Å | 0.113 |
| 4 | C1-C2-C4-Si5 -98°; C2-C4-Si5-C6 -62°; C4-Si5-C8-C9 -38°; C9-C10-C12-C13 -63°; C15-C16-N17-C18 -143°; hydrogen bond N17-H···O14 2.26 Å | 0.114 |
| 5 | C1-C2-C4-Si5 -102°; C2-C4-Si5-C6 56°; C4-Si5-C8-C9 -54°; C9-C10-C12-C13 177°; C15-C16-N17-C18 -78° | 0.169 |